## Calculated conformers of COc1nc(NCNO)oc1Oc1nsc(CCO)n1 (isolated molecules, atoms numbered as in the SMILES, hydrogens last, ±0.4 kJ/mol)

conformer: shape | ΔE (kJ/mol)
1: C1-O2-C3-N4 6°; N4-C5-N6-C7 14°; C5-N6-C7-N8 63°; N6-C7-N8-O9 54°; C7-N8-O9-H28 127° | 0.0
2: C1-O2-C3-N4 -39°; N4-C5-N6-C7 -14°; C5-N6-C7-N8 -64°; N6-C7-N8-O9 -54°; C7-N8-O9-H28 -126° | 4.7
3: C1-O2-C3-N4 178°; N4-C5-N6-C7 113°; C5-N6-C7-N8 77°; N6-C7-N8-O9 167°; C7-N8-O9-H28 118°; hydrogen bond O9-H···O19 1.92 Å | 6.6
4: C1-O2-C3-N4 36°; N4-C5-N6-C7 22°; C5-N6-C7-N8 74°; N6-C7-N8-O9 176°; C7-N8-O9-H28 121° | 14.0
5: C1-O2-C3-N4 -1°; N4-C5-N6-C7 17°; C5-N6-C7-N8 -166°; N6-C7-N8-O9 -56°; C7-N8-O9-H28 -123° | 17.9